Computed bonds broken and formed (gas phase, 298.15 K, bond dissociation enthalpies in kJ/mol, ±2 kJ/mol)

O=CC(C[N+](=O)[O-])C1CCC1 + Br (hydrogen bromide) -> O=CC(CBr)C1CCC1 + O=[NH+][O-]; broken C-N in O=CC(C[N+](=O)[O-])C1CCC1 257.8, Br-H in Br (hydrogen bromide) 364.7; formed C-Br in O=CC(CBr)C1CCC1 293.9, N-H in O=[NH+][O-] 294.5; ΔH 622.5 - 588.4 = 34.1 kJ/mol